Relaxed molecules: computed positions (Å); atoms in no particular order

Positions:
H1 1.556 -1.341 0.047
H2 1.449 -0.269 -3.902
C3 -0.153 -0.048 0.463
C4 -1.436 -0.234 2.507
H5 -2.686 2.226 0.529
H6 -0.789 1.456 -0.919
C7 -2.236 0.798 2.056
F8 -3.251 1.214 2.826
H9 3.111 0.189 -2.287
C10 -0.982 0.994 0.039
O11 1.945 -0.996 -3.516
H12 2.757 -1.472 -1.746
C13 0.957 -0.523 -0.372
C14 -0.388 -0.652 1.697
C15 2.341 -0.587 -2.233
C16 -2.030 1.423 0.834
H17 0.253 -1.460 2.027
H18 -1.635 -0.689 3.465
N19 1.216 -0.031 -1.515

Bonds of each atom but hydrogen, with their lengths:
C3: C10 1.397, C13 1.468, C14 1.394
C4: C7 1.381, C14 1.389, H18 1.079
C7: C4 1.381, F8 1.340, C16 1.388
F8: C7 1.340
C10: C3 1.397, H6 1.081, C16 1.384
O11: H2 0.961, C15 1.404
C13: H1 1.097, C3 1.468, N19 1.271
C14: C3 1.394, C4 1.389, H17 1.083
C15: H9 1.095, O11 1.404, H12 1.092, N19 1.446
C16: H5 1.081, C7 1.388, C10 1.384
N19: C13 1.271, C15 1.446

Double bond: C13=N19
Aromatic bonds: C3:C10, C3:C14, C4:C7, C4:C14, C7:C16, C10:C16

N19=C13 E: C15 and C3 on opposite sides

SMILES: OC/N=C/c1ccc(F)cc1

Atoms in the order of the SMILES: O11, C15, N19, C13, C3, C10, C16, C7, F8, C4, C14

---

Positions:
O1 -1.232 -0.102 0.219
Si2 -0.768 1.570 -2.022
H3 1.853 -0.554 0.606
Si4 0.246 -1.616 2.115
H5 -1.556 2.527 -1.235
N6 0.426 0.764 -1.034
H7 1.462 -2.163 2.749
H8 -1.646 0.602 -2.693
H9 0.042 2.291 -3.022
H10 -0.495 -0.795 3.080
H11 1.416 0.838 -1.186
C12 -0.029 0.000 0.005
H13 -0.591 -2.714 1.616
N14 0.872 -0.650 0.804

Bonds of each atom but hydrogen, with their lengths:
O1: C12 1.226
Si2: H5 1.468, N6 1.747, H8 1.469, H9 1.475
Si4: H7 1.476, H10 1.468, H13 1.468, N14 1.745
N6: Si2 1.747, H11 1.004, C12 1.368
C12: O1 1.226, N6 1.368, N14 1.368
N14: H3 1.005, Si4 1.745, C12 1.368

Double bond: O1=C12

SMILES: O=C(N[SiH3])N[SiH3]

Atoms in the order of the SMILES: O1, C12, N14, Si4, N6, Si2